Conformers of CCC/C=C\S(C)(=O)=O, computed (isolated molecules, atoms numbered as in the SMILES, hydrogens last, machine-learned potential, ±0.004 eV)

| conformer | shape | relative energy (eV) |
| --- | --- | --- |
| 1 | C1-C2-C3-C4 178°; C2-C3-C4-C5 101°; C4-C5-S6-C7 85° | 0.000 |
| 2 | C1-C2-C3-C4 -65°; C2-C3-C4-C5 121°; C4-C5-S6-C7 78° | 0.007 |
| 3 | C1-C2-C3-C4 68°; C2-C3-C4-C5 -119°; C4-C5-S6-C7 100° | 0.017 |
| 4 | C1-C2-C3-C4 178°; C2-C3-C4-C5 118°; C4-C5-S6-C7 -75° | 0.026 |
| 5 | C1-C2-C3-C4 59°; C2-C3-C4-C5 100°; C4-C5-S6-C7 87° | 0.031 |